# Reaction energies (computed, isolated molecules, 298.15 K, ±0.6 kcal/mol)

| reaction | type | ΔH (kcal/mol) |
| --- | --- | --- |
| CCC(CB(O)O)=NC + O ⇌ CCC(=O)CB(O)O + CN | reverse of the imine formation with methylamine | -4.1 |
| CCC(O)(O)CB(O)O ⇌ CCC(=O)CB(O)O + O | reverse of the hydration of the carbonyl group | 3.0 |
| CC(Cl)C(=O)CC#N + Cl ⇌ CCC(=O)CC#N + ClCl | reverse of the chlorination of a saturated carbon | 27.3 |
| CCC(O)(O)CC#N ⇌ CCC(=O)CC#N + O | reverse of the hydration of the carbonyl group | 7.0 |
| CCC(CC(=O)OC)=NO + O ⇌ CCC(=O)CC(=O)OC + NO | reverse of the oxime formation | 10.8 |
| COC(=O)CC(=O)CCCl + Cl ⇌ CCC(=O)CC(=O)OC + ClCl | reverse of the chlorination of a saturated carbon | 27.8 |
| CCC(O)CC(C)C ⇌ CCC(=O)CC(C)C + [H][H] | reverse of the hydrogenation of the C=O bond | 12.6 |
| CCC(CC(C)C)=NO + O ⇌ CCC(=O)CC(C)C + NO | reverse of the oxime formation | 9.8 |
| CCC(=O)CCO ⇌ CCC(=O)CC=O + [H][H] | reverse of the hydrogenation of the C=O bond | 20.8 |
| CCC(=O)C(Cl)C=O + Cl ⇌ CCC(=O)CC=O + ClCl | reverse of the chlorination of a saturated carbon | 25.2 |
| CCC(O)(CC=[N+]=[N-])OC ⇌ CCC(=O)CC=[N+]=[N-] + CO | reverse of the addition of methanol to the carbonyl group | 10.6 |
| CCC(O)(C#N)CC=[N+]=[N-] ⇌ CCC(=O)CC=[N+]=[N-] + C#N | reverse of the addition of hydrogen cyanide to the carbonyl group | 11.9 |
| CCC(O)(C#N)CCC(C)=O ⇌ CCC(=O)CCC(C)=O + C#N | reverse of the addition of hydrogen cyanide to the carbonyl group | 11.6 |
| CCC(O)(CCC(C)=O)OC ⇌ CCC(=O)CCC(C)=O + CO | reverse of the addition of methanol to the carbonyl group | 8.4 |
| CCC(CN(C)C)=NC + O ⇌ CCC(=O)CN(C)C + CN | reverse of the imine formation with methylamine | -0.2 |
| CCC=O + CCN(C)C ⇌ CCC(=O)CN(C)C + C | reverse of the exchange of groups with methane | -8.8 |